# Conformers (computed, gas phase, atoms numbered as in the SMILES, hydrogens last, ±0.1 kcal/mol)

## COc1ccc(N(CCl)C(=O)O)cc1

conformer: shape, energy above the lowest (kcal/mol)
1: C1-O2-C3-C4 -180°; C5-C6-N7-C8 89°; C6-N7-C8-Cl9 77°; C6-N7-C10-O11 -173°; N7-C10-O12-H22 178°, 0.00
2: C1-O2-C3-C4 180°; C5-C6-N7-C8 139°; C6-N7-C8-Cl9 91°; C6-N7-C10-O11 3°; N7-C10-O12-H22 180°, 0.80
3: C1-O2-C3-C4 -1°; C5-C6-N7-C8 -139°; C6-N7-C8-Cl9 -91°; C6-N7-C10-O11 -4°; N7-C10-O12-H22 -180°, 0.89

## Oc1cccc(C#Cn2ncnn2)c1

1: H15-O1-C2-C3 180°, 0.00
2: H15-O1-C2-C3 1°, 0.13

## NC(=O)CC(=O)B(O)O

1: H10-N1-C2-O3 -178°; N1-C2-C4-C5 -114°; C2-C4-C5-O6 122°; C4-C5-B7-O8 -166°; C5-B7-O8-H14 -3°; hydrogen bond O8-H···O6 2.28 Å; hydrogen bond O9-H···O3 1.79 Å, 0.00
2: H10-N1-C2-O3 175°; N1-C2-C4-C5 114°; C2-C4-C5-O6 -103°; C4-C5-B7-O8 -32°; C5-B7-O8-H14 -5°; hydrogen bond O8-H···O3 1.76 Å, 1.24
3: H10-N1-C2-O3 -5°; N1-C2-C4-C5 64°; C2-C4-C5-O6 102°; C4-C5-B7-O8 -180°; C5-B7-O8-H14 -1°; hydrogen bond N1-H···O9 2.14 Å; hydrogen bond O8-H···O6 2.26 Å, 2.62
4: H10-N1-C2-O3 -169°; N1-C2-C4-C5 67°; C2-C4-C5-O6 103°; C4-C5-B7-O8 171°; C5-B7-O8-H14 179°; hydrogen bond N1-H···O9 2.20 Å, 10.79

15
NC(=O)CC(=O)B(O)O conformer 1, 0.00 kcal/mol
N 1.34 -2.03 0.79
C 0.79 -0.81 0.91
O 1.42 0.15 1.34
C -0.66 -0.69 0.48
C -0.82 0.20 -0.75
O -1.34 -0.27 -1.75
B -0.40 1.78 -0.77
O -0.88 2.49 -1.81
O 0.34 2.36 0.18
H 0.83 -2.80 0.41
H 2.31 -2.15 1.03
H -1.11 -1.65 0.26
H -1.19 -0.21 1.30
H -1.36 1.91 -2.41
H 0.74 1.72 0.79

15
NC(=O)CC(=O)B(O)O conformer 2, 1.24 kcal/mol
N 0.62 2.02 -1.56
C 0.79 1.02 -0.67
O 1.69 0.20 -0.79
C -0.20 0.96 0.47
C -1.06 -0.31 0.34
O -2.19 -0.20 -0.08
B -0.42 -1.73 0.75
O 0.89 -1.99 0.58
O -1.26 -2.64 1.30
H -0.16 2.64 -1.50
H 1.22 2.05 -2.36
H -0.87 1.82 0.47
H 0.37 0.93 1.40
H 1.37 -1.27 0.13
H -0.80 -3.46 1.50

15
NC(=O)CC(=O)B(O)O conformer 3, 2.62 kcal/mol
N 0.45 -1.11 -1.54
C 0.65 0.23 -1.71
O 1.45 0.68 -2.50
C -0.20 1.12 -0.82
C 0.13 0.93 0.65
O 0.82 1.74 1.24
B -0.42 -0.31 1.51
O -0.06 -0.38 2.81
O -1.24 -1.23 0.94
H 0.96 -1.73 -2.14
H -0.29 -1.46 -0.96
H -1.25 0.88 -0.98
H 0.00 2.15 -1.10
H 0.51 0.37 3.02
H -1.52 -1.90 1.57

15
NC(=O)CC(=O)B(O)O conformer 4, 10.79 kcal/mol
N -1.16 1.51 -0.13
C -1.71 0.37 -0.62
O -2.91 0.18 -0.66
C -0.71 -0.69 -1.07
C 0.07 -1.26 0.10
O -0.21 -2.36 0.54
B 1.29 -0.44 0.74
O 1.82 -0.90 1.89
O 1.73 0.66 0.04
H -0.18 1.70 -0.26
H -1.78 2.26 0.10
H -1.27 -1.49 -1.54
H -0.02 -0.24 -1.79
H 2.56 -0.40 2.25
H 2.50 1.10 0.41

## C1CC[C@@H]2NCSC[C@@]23CCC[C@@H]3C1

1: differs in other angles, 0.00
2: C3 on C4 axial; C10 on C9 axial; C13 on C9 equatorial, 0.97
3: differs in other angles, 5.19

## C1CC[C@@H]2NCSC[C@]23CCC[C@H]3C1

1: C3 on C4 equatorial; C10 on C9 axial; C13 on C9 equatorial, 0.00
2: C3 on C4 equatorial; C10 on C9 axial; C13 on C9 equatorial, 1.99
3: differs in other angles, 3.34
4: differs in other angles, 4.66
5: differs in other angles, 6.55

## O=C(/C=C/[C@@H](O)CF)c1ccc(C(F)(F)F)cc1

1: O1-C2-C3-C4 -10°; C3-C4-C5-O6 -2°; C4-C5-O6-H22 175°; C4-C5-C7-F8 178°; O1-C2-C9-C10 165°, 0.00
2: O1-C2-C3-C4 -9°; C3-C4-C5-O6 -2°; C4-C5-O6-H22 174°; C4-C5-C7-F8 179°; O1-C2-C9-C10 163°, 0.01
3: O1-C2-C3-C4 9°; C3-C4-C5-O6 5°; C4-C5-O6-H22 74°; C4-C5-C7-F8 -67°; O1-C2-C9-C10 -162°, 1.17
4: O1-C2-C3-C4 150°; C3-C4-C5-O6 -8°; C4-C5-O6-H22 173°; C4-C5-C7-F8 178°; O1-C2-C9-C10 146°, 1.52
5: O1-C2-C3-C4 152°; C3-C4-C5-O6 1°; C4-C5-O6-H22 73°; C4-C5-C7-F8 -65°; O1-C2-C9-C10 -32°, 2.42